Conformers of FC(F)(F)[C@H]1[C@@H](Br)[C@H](/N=C/c2nn[nH]n2)C[C@@H]2CC[C@@]21F (calculated, gas phase, atoms numbered as in the SMILES, hydrogens last, machine-learned potential, ±0.1 kcal/mol)

conformer: shape | relative energy (kcal/mol)
1: F1-C2-C5-C6 -65°; C6-C8-N9-C10 123°; N9-C10-C11-N12 -1° | 0.00
2: F1-C2-C5-C6 158°; C6-C8-N9-C10 112°; N9-C10-C11-N12 -177° | 3.29
3: F1-C2-C5-C6 40°; C6-C8-N9-C10 110°; N9-C10-C11-N12 -1° | 3.58
4: F1-C2-C5-C6 179°; C6-C8-N9-C10 130°; N9-C10-C11-N12 -179° | 4.35